Conformers, calculated (isolated molecules, atoms numbered as in the SMILES, hydrogens last, ±0.4 kJ/mol)

**COc1ccc([C@@H](Br)CCP(C)C)cc1**

conformer  shape                                                                                            ΔE (kJ/mol)
1          C1-O2-C3-C4 179°; C5-C6-C7-Br8 119°; C6-C7-C9-C10 59°; C7-C9-C10-P11 62°; C9-C10-P11-C12 75°     0.0
2          C1-O2-C3-C4 0°; C5-C6-C7-Br8 116°; C6-C7-C9-C10 63°; C7-C9-C10-P11 -178°; C9-C10-P11-C12 75°     0.3
3          C1-O2-C3-C4 179°; C5-C6-C7-Br8 -70°; C6-C7-C9-C10 61°; C7-C9-C10-P11 -179°; C9-C10-P11-C12 173°  0.3
4          C1-O2-C3-C4 -2°; C5-C6-C7-Br8 112°; C6-C7-C9-C10 172°; C7-C9-C10-P11 -66°; C9-C10-P11-C12 -81°   1.6
5          C1-O2-C3-C4 -1°; C5-C6-C7-Br8 109°; C6-C7-C9-C10 172°; C7-C9-C10-P11 178°; C9-C10-P11-C12 175°   2.5

**COc1ccc([C@@H](Br)CCS(C)(=O)=O)cc1**

conformer  shape                                                                                          ΔE (kJ/mol)
1          C1-O2-C3-C4 -1°; C5-C6-C7-Br8 123°; C6-C7-C9-C10 57°; C7-C9-C10-S11 72°; C9-C10-S11-C12 174°   0.0
2          C1-O2-C3-C4 -1°; C5-C6-C7-Br8 122°; C6-C7-C9-C10 58°; C7-C9-C10-S11 70°; C9-C10-S11-C12 62°    1.1
3          C1-O2-C3-C4 1°; C5-C6-C7-Br8 120°; C6-C7-C9-C10 175°; C7-C9-C10-S11 -77°; C9-C10-S11-C12 179°  1.9
4          C1-O2-C3-C4 179°; C5-C6-C7-Br8 124°; C6-C7-C9-C10 58°; C7-C9-C10-S11 70°; C9-C10-S11-C12 61°   2.8

**COc1ccc([C@@H](Br)CCc2cccs2)cc1**

conformer  shape                                                                                            ΔE (kJ/mol)
1          C1-O2-C3-C4 0°; C5-C6-C7-Br8 113°; C6-C7-C9-C10 59°; C7-C9-C10-C11 57°; C9-C10-C11-C12 -116°     0.0
2          C1-O2-C3-C4 0°; C5-C6-C7-Br8 -69°; C6-C7-C9-C10 59°; C7-C9-C10-C11 57°; C9-C10-C11-C12 -116°     0.6
3          C1-O2-C3-C4 180°; C5-C6-C7-Br8 106°; C6-C7-C9-C10 173°; C7-C9-C10-C11 -56°; C9-C10-C11-C12 104°  1.4
4          C1-O2-C3-C4 178°; C5-C6-C7-Br8 -72°; C6-C7-C9-C10 62°; C7-C9-C10-C11 63°; C9-C10-C11-C12 63°     2.7
5          C1-O2-C3-C4 1°; C5-C6-C7-Br8 -72°; C6-C7-C9-C10 62°; C7-C9-C10-C11 64°; C9-C10-C11-C12 66°       3.7

**COc1ccc(CC[C@@H](Br)C#N)cc1**

conformer  shape                                                                    ΔE (kJ/mol)
1          C1-O2-C3-C4 0°; C5-C6-C7-C8 106°; C6-C7-C8-C9 -56°; C7-C8-C9-Br10 179°   0.0
2          C1-O2-C3-C4 -1°; C5-C6-C7-C8 -106°; C6-C7-C8-C9 56°; C7-C8-C9-Br10 65°   0.6
3          C1-O2-C3-C4 0°; C5-C6-C7-C8 92°; C6-C7-C8-C9 -179°; C7-C8-C9-Br10 -65°   5.8
4          C1-O2-C3-C4 0°; C5-C6-C7-C8 -89°; C6-C7-C8-C9 -180°; C7-C8-C9-Br10 -66°  6.0
5          C1-O2-C3-C4 -1°; C5-C6-C7-C8 85°; C6-C7-C8-C9 -180°; C7-C8-C9-Br10 66°   7.5